# Electron affinities of radicals, computed (isolated molecules, 298.15 K, ±0.5 kcal/mol)

radical: anion; electron affinity (kcal/mol)
- [N-]=[N+]=NC(=O)[CH]C(F)F: [N-]=[N+]=NC(=O)[CH-]C(F)F; 69.7
- [CH2]S(=O)CSCC(F)F: [CH2-]S(=O)CSCC(F)F; 51.4
- CS(=O)[CH]SCC(F)F: CS(=O)[CH-]SCC(F)F; 53.8
- C[N+](C)([O-])C[CH]C=O: C[N+](C)([O-])C[CH-]C=O; 58.4
- CO[CH]S(=O)(=O)O: CO[CH-]S(=O)(=O)O; 45.6
- COCS([O])(=O)=O: COCS(=O)(=O)[O-]; 107.3
- [NH]C(=O)C1CCOC1: [NH-]C(=O)C1CCOC1; 70.4
- NC(=O)[C]1CCOC1: NC(=O)[C-]1CCOC1; 34.9